# Conformers, calculated (gas phase, atoms numbered as in the SMILES, hydrogens last, ±0.4 kJ/mol)

## O=S(=O)(c1ccncn1)c1nncc2ccccc12

conformer	shape	ΔE (kJ/mol)
1	O1-S2-C4-C5 0°; O1-S2-C10-N11 88°	0.00
2	O1-S2-C4-C5 -129°; O1-S2-C10-N11 -145°	0.04
3	O1-S2-C4-C5 -136°; O1-S2-C10-N11 -137°	0.16
4	O1-S2-C4-C5 -125°; O1-S2-C10-N11 166°	5.41
5	O1-S2-C4-C5 -126°; O1-S2-C10-N11 160°	5.56

## C#Cc1nn(CC(=O)OC)nc1Cl

conformer	shape	ΔE (kJ/mol)
1	N4-N5-C6-C7 87°; N5-C6-C7-O8 0°; C6-C7-O9-C10 -180°	0.00
2	N4-N5-C6-C7 88°; N5-C6-C7-O8 177°; C6-C7-O9-C10 -180°	0.64

19
C#Cc1nn(CC(=O)OC)nc1Cl conformer 1, 0.00 kJ/mol
C 4.08 -2.04 1.82
C 2.95 -1.82 1.46
C 1.62 -1.62 1.01
N 0.92 -0.50 1.24
N -0.24 -0.74 0.68
C -1.26 0.27 0.59
C -1.09 1.12 -0.66
O -0.22 0.98 -1.48
O -2.05 2.05 -0.70
C -1.99 2.91 -1.85
N -0.38 -1.91 0.07
C 0.79 -2.49 0.28
Cl 1.15 -4.05 -0.27
H 5.07 -2.22 2.14
H -2.23 -0.21 0.57
H -1.19 0.91 1.47
H -1.04 3.44 -1.86
H -2.08 2.32 -2.76
H -2.82 3.60 -1.74

19
C#Cc1nn(CC(=O)OC)nc1Cl conformer 2, 0.64 kJ/mol
C -1.81 3.08 2.75
C -1.41 2.04 2.27
C -0.90 0.83 1.76
N -1.35 0.26 0.63
N -0.63 -0.85 0.54
C -0.69 -1.70 -0.62
C 0.27 -1.32 -1.73
O 0.36 -1.97 -2.74
O 0.96 -0.21 -1.46
C 1.88 0.18 -2.49
N 0.27 -1.05 1.49
C 0.11 0.00 2.28
Cl 1.01 0.23 3.70
H -2.17 3.99 3.16
H -1.70 -1.65 -1.02
H -0.47 -2.71 -0.32
H 1.34 0.34 -3.42
H 2.33 1.10 -2.14
H 2.63 -0.59 -2.63